## Bond dissociation enthalpy by substituent (computed, isolated molecules, 298.15 K, from a machine-learned potential, ±1.9 kJ/mol)

substituent,molecule,product,bond dissociation enthalpy (kJ/mol)
fluoro,Fc1ccc(Cl)[nH]1,Fc1[c]cc(Cl)[nH]1 + [H],507.9
H,Clc1ccc[nH]1,Clc1c[c]c[nH]1 + [H],499.8
methoxy,COc1ccc(Cl)[nH]1,COc1[c]cc(Cl)[nH]1 + [H],503.2
trifluoromethyl,FC(F)(F)c1ccc(Cl)[nH]1,FC(F)(F)c1[c]cc(Cl)[nH]1 + [H],504.0
4-aminophenyl,Nc1ccc(-c2ccc(Cl)[nH]2)cc1,Nc1ccc(-c2[c]cc(Cl)[nH]2)cc1 + [H],498.9
methoxycarbonyl,COC(=O)c1ccc(Cl)[nH]1,COC(=O)c1[c]cc(Cl)[nH]1 + [H],503.2
propynyl,CC#Cc1ccc(Cl)[nH]1,CC#Cc1[c]cc(Cl)[nH]1 + [H],502.3
aminomethyl,NCc1ccc(Cl)[nH]1,NCc1[c]cc(Cl)[nH]1 + [H],499.2
methyl,Cc1ccc(Cl)[nH]1,Cc1[c]cc(Cl)[nH]1 + [H],499.5
vinyl,C=Cc1ccc(Cl)[nH]1,C=Cc1[c]cc(Cl)[nH]1 + [H],500.3

substituent,molecule,product,bond dissociation enthalpy (kJ/mol)
chloro,NCc1ccc(Cl)[nH]1,NCc1c[c]c(Cl)[nH]1 + [H],504.2
trifluoromethyl,NCc1ccc(C(F)(F)F)[nH]1,NCc1c[c]c(C(F)(F)F)[nH]1 + [H],503.1
ethyl,CCc1ccc(CN)[nH]1,CCc1[c]cc(CN)[nH]1 + [H],498.1
bromo,NCc1ccc(Br)[nH]1,NCc1c[c]c(Br)[nH]1 + [H],503.6
cyano,N#Cc1ccc(CN)[nH]1,N#Cc1[c]cc(CN)[nH]1 + [H],503.1
nitro,NCc1ccc([N+](=O)[O-])[nH]1,NCc1c[c]c([N+](=O)[O-])[nH]1 + [H],507.4
H,NCc1ccc[nH]1,NCc1c[c]c[nH]1 + [H],498.5
aminomethyl,NCc1ccc(CN)[nH]1,NCc1[c]cc(CN)[nH]1 + [H],498.2
methylsulfonyl,CS(=O)(=O)c1ccc(CN)[nH]1,CS(=O)(=O)c1[c]cc(CN)[nH]1 + [H],503.8
tert-butyl,CC(C)(C)c1ccc(CN)[nH]1,CC(C)(C)c1[c]cc(CN)[nH]1 + [H],496.7
isopropyl,CC(C)c1ccc(CN)[nH]1,CC(C)c1[c]cc(CN)[nH]1 + [H],498.1
carboxy,NCc1ccc(C(=O)O)[nH]1,NCc1c[c]c(C(=O)O)[nH]1 + [H],502.0

substituent,molecule,product,bond dissociation enthalpy (kJ/mol)
nitro,CC(=O)OC(NC(=O)c1ccccc1)[N+](=O)[O-],CC(=O)O[C](NC(=O)c1ccccc1)[N+](=O)[O-] + [H],387.2
ethynyl,C#CC(NC(=O)c1ccccc1)OC(C)=O,C#C[C](NC(=O)c1ccccc1)OC(C)=O + [H],374.2
aminomethyl,CC(=O)OC(CN)NC(=O)c1ccccc1,CC(=O)O[C](CN)NC(=O)c1ccccc1 + [H],420.4
dimethylamino,CC(=O)OC(NC(=O)c1ccccc1)N(C)C,CC(=O)O[C](NC(=O)c1ccccc1)N(C)C + [H],408.1
acetyl,CC(=O)OC(NC(=O)c1ccccc1)C(C)=O,CC(=O)O[C](NC(=O)c1ccccc1)C(C)=O + [H],355.1
ethyl,CCC(NC(=O)c1ccccc1)OC(C)=O,CC[C](NC(=O)c1ccccc1)OC(C)=O + [H],415.1
trifluoromethyl,CC(=O)OC(NC(=O)c1ccccc1)C(F)(F)F,CC(=O)O[C](NC(=O)c1ccccc1)C(F)(F)F + [H],420.9
vinyl,C=CC(NC(=O)c1ccccc1)OC(C)=O,C=C[C](NC(=O)c1ccccc1)OC(C)=O + [H],359.7
isopropyl,CC(=O)OC(NC(=O)c1ccccc1)C(C)C,CC(=O)O[C](NC(=O)c1ccccc1)C(C)C + [H],413.9
hydroxymethyl,CC(=O)OC(CO)NC(=O)c1ccccc1,CC(=O)O[C](CO)NC(=O)c1ccccc1 + [H],416.0
methylthio,CSC(NC(=O)c1ccccc1)OC(C)=O,CS[C](NC(=O)c1ccccc1)OC(C)=O + [H],399.0
carbamoyl,CC(=O)OC(NC(=O)c1ccccc1)C(N)=O,CC(=O)O[C](NC(=O)c1ccccc1)C(N)=O + [H],387.7